Computed isomers of C5H11ClO3 (isolated molecules, 298.15 K, ±1.7 kJ/mol)

| isomer | enthalpy above the lowest of these (kJ/mol) |
| --- | --- |
| OCC[C@H](O)[C@H](O)CCl | 0 |
| COCCC(O)(O)CCl | 6 |
| CO[C@](O)(CCl)CCO | 14 |
| CO[C@](O)(CO)CCCl | 15 |
| COCC[C@H](O)[C@@H](O)Cl | 30 |
| OCCCOCOCCl | 71 |
| OCCOCOCCCl | 82 |
| COCC(Cl)(OC)OC | 105 |